## Calculated conformers (isolated molecules, atoms numbered as in the SMILES, hydrogens last, machine-learned potential, ±0.1 kcal/mol)

### C#C[C@]12N[C@H]1C[C@@H](N(C)C)[C@]2(C)OC[C@H]1CCNc2n[nH]nc21

| conformer | shape | relative energy (kcal/mol) |
| --- | --- | --- |
| 1 | C6-C7-N8-C9 -80°; C7-C11-O13-C14 -60°; C11-O13-C14-C15 -178°; O13-C14-C15-C16 60° | 0.00 |
| 2 | C6-C7-N8-C9 -153°; C7-C11-O13-C14 82°; C11-O13-C14-C15 -166°; O13-C14-C15-C16 61°; hydrogen bond N4-H···N8 2.12 Å | 0.85 |
| 3 | C6-C7-N8-C9 45°; C7-C11-O13-C14 72°; C11-O13-C14-C15 109°; O13-C14-C15-C16 55° | 1.37 |
| 4 | C6-C7-N8-C9 43°; C7-C11-O13-C14 157°; C11-O13-C14-C15 173°; O13-C14-C15-C16 -61° | 2.20 |
| 5 | C6-C7-N8-C9 -171°; C7-C11-O13-C14 166°; C11-O13-C14-C15 166°; O13-C14-C15-C16 61° | 2.66 |

### C#C[C@]12NC[C@H](C=C)C[C@H]1NCO2

| conformer | shape | relative energy (kcal/mol) |
| --- | --- | --- |
| 1 | C5-C6-C7-C8 120°; C2 on C3 axial; O13 on C3 equatorial; C7 on C6 equatorial; N11 on C10 axial | 0.00 |
| 2 | C5-C6-C7-C8 -123°; C2 on C3 axial; O13 on C3 equatorial; C7 on C6 equatorial; N11 on C10 axial | 0.44 |
| 3 | C5-C6-C7-C8 124° | 2.60 |
| 4 | C5-C6-C7-C8 119°; C2 on C3 axial; O13 on C3 equatorial; C7 on C6 equatorial; N11 on C10 axial | 3.52 |
| 5 | C5-C6-C7-C8 -128° | 3.86 |